## Proton affinities, computed (gas phase, 298.15 K, ±0.02 eV)

### CCCC=NCS

ion formed: atom; proton affinity (eV)
CCCC=[NH+]CS: N; 9.658
CCCC=NC[SH2+]: S; 8.349

### CCCC=NCSC

CCCC=[NH+]CSC: N; 9.776
CCCC=NC[SH+]C: S; 8.873